## Conformers, computed (isolated molecules, atoms numbered as in the SMILES, hydrogens last, machine-learned potential, ±0.1 kcal/mol)

### NCc1cc2ccc(N)cc2o1

{"conformer": "1", "shape": "H13-N1-C2-C3 56°; N1-C2-C3-C4 -113°; C7-C8-N9-H20 -28°", "delta_e_kcal_per_mol": 0.00}
{"conformer": "2", "shape": "H13-N1-C2-C3 59°; N1-C2-C3-C4 115°; C7-C8-N9-H20 -157°", "delta_e_kcal_per_mol": 0.02}
{"conformer": "3", "shape": "H13-N1-C2-C3 -70°; N1-C2-C3-C4 -13°; C7-C8-N9-H20 28°", "delta_e_kcal_per_mol": 1.03}
{"conformer": "4", "shape": "H13-N1-C2-C3 56°; N1-C2-C3-C4 117°; C7-C8-N9-H20 -156°", "delta_e_kcal_per_mol": 1.35}

### C=C[C@@H](OC(=O)CC(C)=O)c1cccs1

{"conformer": "1", "shape": "C1-C2-C3-O4 -3°; C2-C3-O4-C5 -157°; C3-O4-C5-O6 7°; O4-C5-C7-C8 72°; C5-C7-C8-C9 38°", "delta_e_kcal_per_mol": 0.00}
{"conformer": "2", "shape": "C1-C2-C3-O4 123°; C2-C3-O4-C5 -157°; C3-O4-C5-O6 7°; O4-C5-C7-C8 74°; C5-C7-C8-C9 38°", "delta_e_kcal_per_mol": 0.65}
{"conformer": "3", "shape": "C1-C2-C3-O4 -138°; C2-C3-O4-C5 -154°; C3-O4-C5-O6 7°; O4-C5-C7-C8 75°; C5-C7-C8-C9 38°", "delta_e_kcal_per_mol": 1.43}

### C=C(C)[C@@H]1C[C@@H]1c1ccc(Cl)cc1

{"conformer": "1", "shape": "C1-C2-C4-C5 -29°; C5-C6-C7-C8 -12°", "delta_e_kcal_per_mol": 0.00}
{"conformer": "2", "shape": "C1-C2-C4-C5 -167°; C5-C6-C7-C8 42°", "delta_e_kcal_per_mol": 0.86}